Calculated conformers (isolated molecules, atoms numbered as in the SMILES, hydrogens last, ±0.004 eV)

Cc1ccc(CC(=O)/N=C\[Si](C)(C)C)cc1:

conformer	shape	relative energy (eV)
1	C4-C5-C6-C7 -79°; C5-C6-C7-O8 -102°; C6-C7-N9-C10 -127°; N9-C10-Si11-C12 35°	0.000
2	C4-C5-C6-C7 99°; C5-C6-C7-O8 -103°; C6-C7-N9-C10 -127°; N9-C10-Si11-C12 -89°	0.000
3	C4-C5-C6-C7 -78°; C5-C6-C7-O8 -105°; C6-C7-N9-C10 -128°; N9-C10-Si11-C12 -88°	0.001
4	C4-C5-C6-C7 -84°; C5-C6-C7-O8 -128°; C6-C7-N9-C10 -112°; N9-C10-Si11-C12 -10°	0.005
5	C4-C5-C6-C7 97°; C5-C6-C7-O8 -100°; C6-C7-N9-C10 -118°; N9-C10-Si11-C12 11°	0.007

N#C/C=N/C(=O)CC(F)(F)F:

conformer	shape	relative energy (eV)
1	C3-N4-C5-O6 -60°; N4-C5-C7-C8 -87°; C5-C7-C8-F9 60°	0.000
2	C3-N4-C5-O6 -41°; N4-C5-C7-C8 -174°; C5-C7-C8-F9 59°	0.003